Computed geometry (isolated molecules, Å, at the energy minimum)

43
C13H19ClN6O4
C 1.42 -1.12 -0.51
C -2.38 -1.24 -1.09
H 0.85 -0.95 2.42
C 0.90 0.29 -0.10
C -0.60 0.11 0.11
C -2.67 -2.19 -2.21
C -0.90 -0.39 1.54
N 2.39 -0.94 -1.63
C -0.90 -0.87 -1.03
O 1.51 0.83 1.06
H -1.35 2.09 0.65
H -1.89 -0.83 1.56
H -0.93 0.49 2.19
N 0.04 -1.41 2.04
H 3.55 0.50 0.84
C 2.82 1.30 0.87
C -3.43 -1.91 -3.26
N 3.78 2.62 3.94
N 3.76 1.66 3.08
C -1.45 1.35 -0.15
H 0.35 -2.45 -1.88
Cl 1.94 4.38 1.16
H -0.72 -0.32 -1.96
H -2.69 -1.71 -0.15
H -2.19 -3.16 -2.12
N 3.16 3.73 3.46
H 1.98 -1.58 0.29
N 3.13 2.14 1.99
H -3.91 -0.95 -3.35
O 1.96 -0.84 -2.77
H -3.52 1.79 -0.59
H -3.59 -2.65 -4.04
C 2.77 3.40 2.26
O -3.12 -0.05 -1.29
C 0.19 -1.93 -0.93
O 3.57 -0.82 -1.33
H -1.13 1.82 -1.08
H 2.89 1.90 -0.05
H -0.03 -2.66 -0.15
C -2.92 0.94 -0.29
H -0.39 -1.92 2.79
H -3.30 0.58 0.67
H 1.06 0.98 -0.94
SMILES: C=C[C@@H]1OCC[C@@]2(CN)[C@H]1C[C@@H]([N+](=O)[O-])[C@@H]2OCn1nnnc1Cl

43
C13H19ClN6O4
H -4.96 0.37 0.46
C 0.22 -1.67 -0.09
N 3.51 -0.40 -0.48
C -0.09 -0.18 -0.05
H 3.81 1.63 -0.72
H 0.17 -1.05 -2.83
O 1.45 3.76 1.26
H -0.32 1.45 -1.46
C 0.12 1.87 1.29
H -0.88 -3.51 -0.37
Cl 3.90 -0.04 -3.10
C -3.55 -0.69 1.61
H 1.49 0.18 1.38
N 3.82 -2.25 -1.58
N 3.46 -1.41 0.41
H 0.59 -1.99 0.88
H -1.75 1.99 0.21
H 3.51 1.06 0.95
C -1.25 0.01 0.94
O 1.89 1.30 -0.31
H -3.32 -1.14 2.57
N 0.51 3.20 0.72
H -1.47 0.16 -1.71
O -2.11 -2.18 0.50
H 0.40 1.95 2.34
C -0.42 0.37 -1.46
H -1.40 -2.20 -1.43
H -5.44 0.02 2.21
N 3.65 -2.50 -0.25
C -1.06 -2.44 -0.42
C 3.22 0.97 -0.10
O -0.08 3.62 -0.26
H -2.89 -0.48 -0.40
H 0.98 -1.91 -0.83
H -0.92 -0.42 1.89
N 0.50 -0.17 -2.47
C 3.72 -0.95 -1.69
C -1.35 1.51 1.11
C 0.96 0.73 0.60
C -4.71 -0.07 1.42
C -2.49 -0.81 0.57
H -1.96 1.82 1.96
H 0.55 0.47 -3.26
SMILES: C=C[C@@H]1OCC[C@@]2(CN)[C@H]1C[C@H]([N+](=O)[O-])[C@@H]2OCn1nnnc1Cl

43
C13H19ClN6O4
Cl 3.38 -0.91 -3.23
H -1.32 1.67 -0.87
O -0.11 2.45 2.04
C -1.95 -0.81 1.20
H 0.38 0.12 -2.63
N 3.34 -2.35 0.28
H -0.23 -0.09 2.22
H 1.77 0.67 1.21
N 2.82 -2.19 -0.95
N 4.44 -1.69 0.31
H -0.43 1.49 -2.95
C -1.09 -1.93 0.61
C 0.22 -1.24 0.06
C -2.39 2.37 1.16
C 3.65 -1.39 -1.63
N -1.75 -2.71 -0.49
O 0.55 -1.67 -1.25
N 0.07 1.00 -2.23
O -2.64 -2.20 -1.14
C 0.71 2.50 0.87
C -0.05 0.26 0.15
O -1.29 -3.83 -0.69
H 0.18 3.00 0.06
C 1.17 1.12 0.42
H -1.65 1.56 2.95
H -2.45 -1.12 2.12
H 1.55 3.12 1.16
H -1.58 4.31 1.20
C -2.41 3.67 0.90
H -2.71 -0.51 0.48
H 1.03 -1.50 0.75
H -3.25 4.13 0.40
H -3.24 1.75 0.87
H 1.52 -3.04 -2.33
C -1.30 1.67 1.92
C -0.82 0.74 -1.10
C 1.50 -2.69 -1.30
C -0.90 0.28 1.43
H 1.28 -3.51 -0.62
N 4.68 -1.07 -0.89
H 1.79 1.23 -0.47
H -0.84 -2.69 1.34
H -1.61 0.01 -1.34
SMILES: C=C[C@@H]1OCC[C@]2(CN)[C@@H]1C[C@@H]([N+](=O)[O-])[C@H]2OCn1nnnc1Cl

34
C11H13N7OS2
H 0.82 0.85 -2.97
H -0.65 0.82 1.35
H 2.76 -0.37 -1.79
C 0.82 0.78 -0.32
C -2.53 -2.44 0.43
N -2.10 -2.95 1.58
C -0.89 2.76 3.42
C -1.79 -1.59 -0.40
N 0.38 4.69 4.21
C 0.84 -0.95 -2.05
H -1.50 -0.33 -2.38
H -0.51 -3.07 2.88
S -2.57 -0.98 -1.85
C 0.22 1.32 0.93
C 0.74 2.42 1.48
C -0.85 -2.64 1.95
H -3.54 -2.70 0.14
N 0.37 -0.05 -3.09
C -0.49 -1.27 0.02
O 1.67 1.39 -0.95
N 0.68 -0.51 -4.40
H 1.61 2.87 1.03
N 2.26 -1.18 -2.12
H 0.99 -1.60 1.54
N 0.90 4.16 3.16
N 0.35 -0.43 -0.76
H -0.03 -1.17 -4.68
H 2.53 -1.99 -1.59
C 0.23 3.07 2.67
H 1.57 -1.00 -4.38
H 0.33 -1.90 -2.20
H -1.59 1.96 3.26
C -0.02 -1.82 1.21
S -1.01 3.86 4.68
SMILES: NN[C@@H](N)N(C(=O)/C=C/c1csnn1)c1ccncc1S

34
C11H13N7OS2
N 3.10 0.89 1.09
C -0.14 -0.65 -0.80
S 0.50 2.83 -0.31
C -0.62 2.78 2.16
N -1.12 2.29 3.29
O 0.34 -1.54 -1.50
H 2.20 -2.78 1.52
C 1.75 -1.01 0.68
N -2.96 -1.26 -5.45
C -1.43 0.01 -1.09
H -0.18 -1.99 -3.43
C -0.04 0.62 1.31
H 2.29 -1.10 -0.26
N 0.52 -0.25 0.34
C -1.07 -1.67 -3.94
N 1.36 -2.26 1.28
C -0.54 0.10 2.50
C -2.19 -0.11 -2.19
H 4.05 1.00 1.42
H -1.82 0.66 -0.32
S -1.52 -2.16 -5.48
N -3.08 -0.64 -4.34
H 2.56 1.67 1.43
C -1.06 0.96 3.45
H -0.51 -0.97 2.67
H -3.11 0.47 -2.19
C -2.04 -0.83 -3.45
H 0.86 -2.80 0.59
H 2.14 -0.23 2.51
N 2.61 -0.34 1.62
C -0.07 2.01 1.13
H -0.66 3.86 2.05
H -1.46 0.58 4.38
H 1.33 1.86 -0.70
SMILES: NN[C@@H](N)N(C(=O)/C=C\c1csnn1)c1ccncc1S

27
C10H14N2O
H -3.03 0.22 -1.91
H -0.38 -2.50 -0.82
C -0.43 -0.40 -1.30
C -2.54 0.98 -1.31
H 1.76 -2.57 0.80
C -0.02 -1.42 1.00
H 3.90 -2.12 0.72
H -0.70 -0.69 -2.32
H -0.43 -2.14 1.71
H -1.03 3.75 0.77
H 4.29 -0.47 0.21
C -0.65 1.86 -0.16
H -4.28 2.23 -1.21
C 2.33 -0.64 1.01
O 2.02 0.53 1.15
C -3.24 2.11 -0.92
H 0.64 -0.18 -1.31
H 0.37 1.80 0.17
N -2.72 3.09 -0.19
N 1.42 -1.63 0.91
H -1.78 -1.65 -0.19
H -0.16 -0.43 1.41
C -1.44 2.95 0.17
C -1.21 0.83 -0.93
H 4.23 -0.86 1.92
C 3.78 -1.07 0.96
C -0.71 -1.57 -0.35
SMILES: CC(=O)NCCCc1ccncc1